## Conformers (computed, gas phase, atoms numbered as in the SMILES, hydrogens last, ±0.1 kcal/mol)

### NS(=O)(=O)c1nncc(/C=N\O)n1

conformer	shape	energy above the lowest (kcal/mol)
1	H14-N1-S2-O3 -50°; N1-S2-C5-N6 -4°; C8-C9-C10-N11 0°; C10-N11-O12-H18 180°	0.00
2	H14-N1-S2-O3 -44°; N1-S2-C5-N6 9°; C8-C9-C10-N11 -179°; C10-N11-O12-H18 0°; hydrogen bond O12-H···N13 1.79 Å	1.35
3	H14-N1-S2-O3 13°; N1-S2-C5-N6 42°; C8-C9-C10-N11 -2°; C10-N11-O12-H18 -180°	1.85
4	H14-N1-S2-O3 128°; N1-S2-C5-N6 125°; C8-C9-C10-N11 0°; C10-N11-O12-H18 179°	2.37
5	H14-N1-S2-O3 0°; N1-S2-C5-N6 -179°; C8-C9-C10-N11 -180°; C10-N11-O12-H18 0°; hydrogen bond O12-H···N13 1.76 Å	4.07

### NS(=O)(=O)c1nnccc1/C=C\c1nnc[nH]1

conformer	shape	energy above the lowest (kcal/mol)
1	H18-N1-S2-O3 57°; N1-S2-C5-N6 15°; C9-C10-C11-C12 71°; C11-C12-C13-N14 -127°; hydrogen bond N17-H···O3 1.98 Å	0.00
2	H18-N1-S2-O3 177°; N1-S2-C5-N6 -1°; C9-C10-C11-C12 42°; C11-C12-C13-N14 -32°	2.30
3	H18-N1-S2-O3 177°; N1-S2-C5-N6 55°; C9-C10-C11-C12 -120°; C11-C12-C13-N14 22°	2.89

### NS(=O)(=O)c1nnccc1NC(=O)c1ccccc1

conformer	shape	energy above the lowest (kcal/mol)
1	H20-N1-S2-O3 56°; N1-S2-C5-N6 31°; C9-C10-N11-C12 6°; C10-N11-C12-O13 4°; N11-C12-C14-C15 -164°; hydrogen bond N11-H···O4 1.95 Å	0.00
2	H20-N1-S2-O3 101°; N1-S2-C5-N6 -49°; C9-C10-N11-C12 -3°; C10-N11-C12-O13 -4°; N11-C12-C14-C15 165°; hydrogen bond N11-H···O4 1.89 Å	2.68
3	H20-N1-S2-O3 172°; N1-S2-C5-N6 -22°; C9-C10-N11-C12 -18°; C10-N11-C12-O13 153°; N11-C12-C14-C15 146°; hydrogen bond N11-H···O3 2.05 Å	6.52
4	H20-N1-S2-O3 177°; N1-S2-C5-N6 82°; C9-C10-N11-C12 -127°; C10-N11-C12-O13 5°; N11-C12-C14-C15 31°; hydrogen bond N1-H···O13 2.02 Å	8.00

### NS(=O)(=O)c1nncn1C=O

conformer	shape	energy above the lowest (kcal/mol)
1	H12-N1-S2-O3 179°; N1-S2-C5-N6 0°; C8-N9-C10-O11 0°	0.00
2	H12-N1-S2-O3 -150°; N1-S2-C5-N6 -86°; C8-N9-C10-O11 2°	3.66
3	H12-N1-S2-O3 177°; N1-S2-C5-N6 0°; C8-N9-C10-O11 180°	4.12

### NS(=O)(=O)c1nncnc1O

conformer	shape	energy above the lowest (kcal/mol)
1	H12-N1-S2-O3 -178°; N1-S2-C5-N6 43°; N9-C10-O11-H15 -174°; hydrogen bond O11-H···O3 1.82 Å	0.00
2	H12-N1-S2-O3 -48°; N1-S2-C5-N6 0°; N9-C10-O11-H15 0°	2.40
3	H12-N1-S2-O3 -4°; N1-S2-C5-N6 123°; N9-C10-O11-H15 1°	4.97

### NS(=O)(=O)c1nnnc2cc3cc(CNC(F)F)ccc3nc12

conformer	shape	energy above the lowest (kcal/mol)
1	H24-N1-S2-O3 -49°; N1-S2-C5-N6 -1°; C12-C13-C14-N15 124°; C13-C14-N15-C16 168°; C14-N15-C16-F17 -66°	0.00
2	H24-N1-S2-O3 -178°; N1-S2-C5-N6 0°; C12-C13-C14-N15 -16°; C13-C14-N15-C16 166°; C14-N15-C16-F17 -180°	0.36
3	H24-N1-S2-O3 -49°; N1-S2-C5-N6 -1°; C12-C13-C14-N15 -130°; C13-C14-N15-C16 81°; C14-N15-C16-F17 52°	0.94
4	H24-N1-S2-O3 -113°; N1-S2-C5-N6 -128°; C12-C13-C14-N15 126°; C13-C14-N15-C16 170°; C14-N15-C16-F17 63°	2.55